Deprotonation enthalpies (calculated, isolated molecules, 298.15 K, machine-learned potential, ±0.03 eV)

C[Si](C)(C)CC(C(=O)O)C1CCC1

ion formed	atom	deprotonation enthalpy (eV)
C[Si](C)(C)CC(C(=O)[O-])C1CCC1	O	14.755
C[Si](C)(C)C[C-](C(=O)O)C1CCC1	C	15.855

O=C(CN[N+](=O)[O-])OCc1ccccc1

ion formed	atom	deprotonation enthalpy (eV)
O=C(C[N-][N+](=O)[O-])OCc1ccccc1	N	14.416
O=C([CH-]N[N+](=O)[O-])OCc1ccccc1	C	15.048

Sc1cccnc1Cl

ion formed	atom	deprotonation enthalpy (eV)
[S-]c1cccnc1Cl	S	14.374

CS(=O)(=O)CC(=O)Nc1cccc([N+](=O)[O-])c1

ion formed	atom	deprotonation enthalpy (eV)
CS(=O)(=O)CC(=O)[N-]c1cccc([N+](=O)[O-])c1	N	14.189
CS(=O)(=O)[CH-]C(=O)Nc1cccc([N+](=O)[O-])c1	C	14.296
[CH2-]S(=O)(=O)CC(=O)Nc1cccc([N+](=O)[O-])c1	C	15.063

COC(=O)CN(C)C(=O)CCc1ccccc1

ion formed	atom	deprotonation enthalpy (eV)
COC(=O)[CH-]N(C)C(=O)CCc1ccccc1	C	15.390
COC(=O)CN(C)C(=O)[CH-]Cc1ccccc1	C	15.825